## Heats of reaction, calculated (isolated molecules, 298.15 K, ±3 kJ/mol)

reaction	type	ΔH (kJ/mol)	ΔG (kJ/mol)
O=C(O)c1cccc(CCCO)c1 ⇌ O=CCCc1cccc(C(=O)O)c1 + [H][H]	loss of hydrogen from the alcohol	70.9	34.9
O=C(O)c1cccc(CCCO)c1 + O[N+](=O)[O-] ⇌ O=C(O)c1ccc([N+](=O)[O-])c(CCCO)c1 + O	nitration of the aromatic ring with nitric acid	-114.4	-107.0
O=C(O)c1cccc(CCCO)c1 + ClCl ⇌ O=C(O)c1cccc(CCCO)c1Cl + Cl	chlorination of the aromatic ring	-97.8	-95.8
O=C(O)c1cccc(CCCO)c1 ⇌ OCCCc1ccccc1 + O=C=O	loss of carbon dioxide	-14.2	-59.9
Nc1cscc1C(F)(F)F + O[N+](=O)[O-] ⇌ Nc1csc([N+](=O)[O-])c1C(F)(F)F + O	nitration of the aromatic ring with nitric acid	-76.7	-68.7
Nc1cscc1C(F)(F)F + ClCl ⇌ Nc1c(C(F)(F)F)csc1Cl + Cl	chlorination of the aromatic ring	-109.9	-108.0
Nc1cscc1C(F)(F)F + O[N+](=O)[O-] ⇌ Nc1c(C(F)(F)F)csc1[N+](=O)[O-] + O	nitration of the aromatic ring with nitric acid	-130.6	-123.5
Nc1cscc1C(F)(F)F + ClCl ⇌ Nc1csc(Cl)c1C(F)(F)F + Cl	chlorination of the aromatic ring	-90.5	-87.9
[N-]=[N+]=CCc1ccco1 + ClCl ⇌ [N-]=[N+]=CC(Cl)c1ccco1 + Cl	chlorination of a saturated carbon	-119.9	-117.8
[N-]=[N+]=CCc1ccco1 + C ⇌ C=[N+]=[N-] + CCc1ccco1	exchange of groups with methane	6.7	1.1
[N-]=[N+]=CCc1ccco1 + O[N+](=O)[O-] ⇌ [N-]=[N+]=CCc1cc([N+](=O)[O-])co1 + O	nitration of the aromatic ring with nitric acid	-114.4	-108.1
[N-]=[N+]=CCc1ccco1 + ClCl ⇌ [N-]=[N+]=CCc1ccc(Cl)o1 + Cl	chlorination of the aromatic ring	-110.8	-108.5
C=C(C)C(=O)C=CC(O)C(=C)C + Cl ⇌ C=C(C)C(=O)CC(Cl)C(O)C(=C)C	addition of hydrogen chloride to the C=C bond	-63.7	-19.3
C=C(C)C(=O)C=CC(O)C(=C)C + Br ⇌ C=C(C)C(=O)C=CC(O)C(C)CBr	addition of hydrogen bromide to the C=C bond	-66.3	-19.7
C=C(C)C(=O)C=CC(O)C(=C)C + C=CC=C ⇌ C=C(C)C(=O)C1CC=CCC1C(O)C(=C)C	Diels-Alder reaction with 1,3-butadiene	-161.8	-100.0
C=C(C)C(=O)C=CC(O)C(=C)C + ClCl ⇌ C=C(C)C(=O)C=CC(O)C(=C)CCl + Cl	chlorination of a saturated carbon	-114.4	-113.9
C=CN1CCC(OC(C)=O)CC1=O + Cl ⇌ CC(=O)OC1CCN(CCCl)C(=O)C1	addition of hydrogen chloride to the C=C bond	-51.9	-5.9
C=CN1CCC(OC(C)=O)CC1=O + ClCl ⇌ C=CN1CCC(Cl)(OC(C)=O)CC1=O + Cl	chlorination of a saturated carbon	-121.1	-116.6
C=CN1CCC(OC(C)=O)CC1=O + O ⇌ C=CN1CCC(O)CC1=O + CC(=O)O	hydrolysis of the C(=O)-O bond	15.2	8.5
C=CN1CCC(OC(C)=O)CC1=O + Br ⇌ CC(=O)OC1CCN(CCBr)C(=O)C1	addition of hydrogen bromide to the C=C bond	-61.4	-15.4
COC(=O)c1c[nH]c(=O)nc1N + ClCl ⇌ Nc1nc(=O)[nH]cc1C(=O)OCCl + Cl	chlorination of a saturated carbon	-110.4	-108.4
COC(=O)c1c[nH]c(=O)nc1N + ClCl ⇌ COC(=O)c1c(N)nc(=O)[nH]c1Cl + Cl	chlorination of the aromatic ring	-94.4	-91.4
COC(=O)c1c[nH]c(=O)nc1N + O ⇌ CO + Nc1nc(=O)[nH]cc1C(=O)O	hydrolysis of the C(=O)-O bond	20.4	15.8
COC(=O)c1c[nH]c(=O)nc1N + C ⇌ COC=O + Cc1c[nH]c(=O)nc1N	exchange of groups with methane	59.7	49.2
CC(=O)NN1CCOC(C(C)C)C1 + C ⇌ CC + CC(C)C1CN(NC=O)CCO1	exchange of groups with methane	36.5	34.0
CC(=O)NN1CCOC(C(C)C)C1 + ClCl ⇌ CC(=O)NN1CCOC(Cl)(C(C)C)C1 + Cl	chlorination of a saturated carbon	-138.8	-134.7
CC(=O)NN1CCOC(C(C)C)C1 + C ⇌ CC(=O)NN1CCOC(C)C1 + CCC	exchange of groups with methane	15.2	6.8
CC(=O)NN1CCOC(C(C)C)C1 + ClCl ⇌ CC(=O)NN1CC(C(C)C)OCC1Cl + Cl	chlorination of a saturated carbon	-140.2	-137.3
COC(=O)C=CC=CC(F)(F)F + Cl ⇌ COC(=O)C=CC(Cl)CC(F)(F)F	addition of hydrogen chloride to the C=C bond	-45.6	0.7
COC(=O)C=CC=CC(F)(F)F + Br ⇌ COC(=O)C=CCC(Br)C(F)(F)F	addition of hydrogen bromide to the C=C bond	-45.1	2.3
COC(=O)C=CC=CC(F)(F)F + C=CC=C ⇌ COC(=O)C1CC=CCC1C=CC(F)(F)F	Diels-Alder reaction with 1,3-butadiene	-150.8	-87.5
COC(=O)C=CC=CC(F)(F)F + [H][H] ⇌ COC(=O)C=CCCC(F)(F)F	hydrogenation of the C=C bond	-118.5	-81.1
c1ccc2c3c([nH]c2c1)CCN3 + ClCl ⇌ Clc1ccc2[nH]c3c(c2c1)NCC3 + Cl	chlorination of the aromatic ring	-123.6	-122.0
c1ccc2c3c([nH]c2c1)CCN3 + ClCl ⇌ ClC1Cc2[nH]c3ccccc3c2N1 + Cl	chlorination of a saturated carbon	-142.5	-140.4
c1ccc2c3c([nH]c2c1)CCN3 + O[N+](=O)[O-] ⇌ O=[N+]([O-])c1ccc2[nH]c3c(c2c1)NCC3 + O	nitration of the aromatic ring with nitric acid	-137.6	-131.8
c1ccc2c3c([nH]c2c1)CCN3 + ClCl ⇌ Clc1cccc2[nH]c3c(c12)NCC3 + Cl	chlorination of the aromatic ring	-127.9	-125.9
C=C(C)CC(=O)Oc1ccccc1 + [H][H] ⇌ CC(C)CC(=O)Oc1ccccc1	hydrogenation of the C=C bond	-123.2	-86.0
C=C(C)CC(=O)Oc1ccccc1 + O[N+](=O)[O-] ⇌ C=C(C)CC(=O)Oc1ccccc1[N+](=O)[O-] + O	nitration of the aromatic ring with nitric acid	-113.2	-104.7
C=C(C)CC(=O)Oc1ccccc1 + C ⇌ C=CC + CCC(=O)Oc1ccccc1	exchange of groups with methane	19.9	9.2
C=C(C)CC(=O)Oc1ccccc1 + ClCl ⇌ C=C(C)C(Cl)C(=O)Oc1ccccc1 + Cl	chlorination of a saturated carbon	-105.8	-102.7
CC(C)(C)N1CCN(F)CC1 + ClCl ⇌ CC(C)(CCl)N1CCN(F)CC1 + Cl	chlorination of a saturated carbon	-115.4	-111.8
CC(C)(C)N1CCN(F)CC1 + C ⇌ CC + CC(C)N1CCN(F)CC1	exchange of groups with methane	15.5	9.5
CC(C)(C)N1CCN(F)CC1 + ClCl ⇌ CC(C)(C)N1CCN(F)C(Cl)C1 + Cl	chlorination of a saturated carbon	-126.9	-123.8